**Bond dissociation enthalpies of N#CC1CC(=O)OC1=O, computed (gas phase, 298.15 K, from a machine-learned potential, ±0.5 kcal/mol)**

bond,radicals formed,bond dissociation enthalpy (kcal/mol)
C-C,[C]#N + O=C1[CH]CC(=O)O1,106.6
C-H,N#C[C]1CC(=O)OC1=O + [H],87.2
C-H,N#CC1[CH]C(=O)OC1=O + [H],96.9